**Computed bond lengths and angles (gas phase, atoms numbered as in the SMILES, hydrogens last)**

**O=CC[C@@H](CC(F)F)Oc1ccccc1**

bond: length (Å)
O1=C2: 1.209
C2-C3: 1.503
C3-C4: 1.525
C4-C5: 1.520
C5-C6: 1.505
C6-F7: 1.358
C6-F8: 1.367
C4-O9: 1.423
O9-C10: 1.366
C10:C11: 1.393
C11:C12: 1.395
C12:C13: 1.386
C13:C14: 1.394
C14:C15: 1.384
C15:C10: 1.396

angle: value (degrees)
O1-C2-C3: 124.0
C2-C3-C4: 113.7
C3-C4-C5: 113.8
C3-C4-O9: 110.5
C5-C4-O9: 104.4
C4-C5-C6: 114.2
C5-C6-F7: 109.4
C5-C6-F8: 110.3
F7-C6-F8: 106.4
C4-O9-C10: 118.0
O9-C10-C11: 124.8
O9-C10-C15: 115.1
C11-C10-C15: 120.1
C10-C11-C12: 119.2

**CC(C)CCC[S@@](C)=O**

bond: length (Å)
C1-C2: 1.523
C2-C3: 1.524
C2-C4: 1.527
C4-C5: 1.524
C5-C6: 1.519
C6-S7: 1.804
S7-C8: 1.795
S7=O9: 1.483

angle: value (degrees)
C1-C2-C3: 110.3
C1-C2-C4: 110.1
C3-C2-C4: 112.0
C2-C4-C5: 114.2
C4-C5-C6: 111.7
C5-C6-S7: 109.9
C6-S7-C8: 96.2
C6-S7-O9: 106.6
C8-S7-O9: 106.7

**C/C(CC#N)=N/O**

bond: length (Å)
C1-C2: 1.491
C2-C3: 1.511
C3-C4: 1.460
C4#N5: 1.156
C2=N6: 1.277
N6-O7: 1.406

angle: value (degrees)
C1-C2-C3: 121.5
C1-C2-N6: 117.8
C3-C2-N6: 120.8
C2-C3-C4: 113.2
C3-C4-N5: 179.3
C2-N6-O7: 110.9